## Geometry and vibrations of c1ccc2c(c1)CC(CCCc1nnsn1)C2, C13H15N3S (computed, isolated molecules, Å, at the energy minimum)

Frequencies (harmonic, cm-1): 18, 26, 36, 60, 87, 134, 191, 203, 237, 264, 334, 371, 392, 418, 427, 459, 507, 537, 554, 595, 600, 628, 660, 717, 736, 755, 786, 792, 828, 862, 866, 877, 878, 884, 918, 946, 966, 978, 997, 1014, 1040, 1048, 1070, 1095, 1116, 1130, 1158, 1164, 1171, 1178, 1195, 1233, 1235, 1253, 1261, 1283, 1313, 1330, 1332, 1342, 1354, 1368, 1373, 1398, 1411, 1481, 1482, 1487, 1494, 1497, 1497, 1517, 1518, 1632, 1657, 3005, 3011, 3017, 3033, 3044, 3062, 3069, 3078, 3088, 3092, 3126, 3173, 3177, 3190, 3203
Zero-point energy: 688 kJ/mol
Entropy at 298.15 K (vibrations below 60 cm^-1 counted as 60): 508.0 J/(mol K)
Rotational constants (GHz): 1.108, 0.178, 0.165

32
c1ccc2c(c1)CC(CCCc1nnsn1)C2 C13H15N3S
C -3.8124 1.4910 1.9474
C -4.0960 1.9658 0.6690
C -3.2814 1.6245 -0.4088
C -2.1819 0.8058 -0.1892
C -1.8988 0.3305 1.0913
C -2.7094 0.6685 2.1660
C -0.6815 -0.5547 1.0614
C -0.0109 -0.1879 -0.2773
C 0.8235 -1.3059 -0.8827
C 1.9269 -1.8278 0.0337
C 2.9476 -0.7615 0.4468
C 3.6307 -0.1757 -0.7412
N 4.5366 -0.9283 -1.4490
N 5.0010 -0.2863 -2.4702
S 4.3056 1.2154 -2.5199
N 3.3858 1.0376 -1.2003
C -1.1750 0.2735 -1.1749
H -4.4506 1.7658 2.7754
H -4.9530 2.6063 0.5143
H -3.5046 1.9969 -1.4002
H -2.4896 0.3034 3.1607
H -0.0257 -0.4089 1.9205
H -0.9829 -1.6083 1.0578
H 0.6228 0.6862 -0.1025
H 1.2579 -0.9628 -1.8265
H 0.1604 -2.1384 -1.1344
H 2.4578 -2.6407 -0.4635
H 1.4844 -2.2451 0.9399
H 2.4710 0.0446 1.0009
H 3.7028 -1.2141 1.0888
H -1.5968 -0.5794 -1.7173
H -0.8642 1.0100 -1.9159